**Proton affinities, calculated (gas phase, 298.15 K, ±0.02 eV)**

COC1CCC(O)C1C#Cc1cc([N+](=O)[O-])ccc1Cl

| ion formed | atom | proton affinity (eV) |
| --- | --- | --- |
| COC1CCC([OH2+])C1C#Cc1cc([N+](=O)[O-])ccc1Cl | O | 9.100 |
| C[OH+]C1CCC(O)C1C#Cc1cc([N+](=O)[O-])ccc1Cl | O | 8.971 |

CN(C)COCC(C)(C)C

| ion formed | atom | proton affinity (eV) |
| --- | --- | --- |
| C[NH+](C)COCC(C)(C)C | N | 9.866 |

CC(C)CC(C)CN

| ion formed | atom | proton affinity (eV) |
| --- | --- | --- |
| CC(C)CC(C)C[NH3+] | N | 9.649 |

SN1C=CNC=C1

| ion formed | atom | proton affinity (eV) |
| --- | --- | --- |
| S[NH+]1C=CNC=C1 | N | 9.310 |
| SN1C=C[NH2+]C=C1 | N | 9.267 |

CSc1cccc(C=CCC(N)=O)c1

| ion formed | atom | proton affinity (eV) |
| --- | --- | --- |
| CSc1cccc(C=CCC(N)=[OH+])c1 | O | 9.367 |
| C[SH+]c1cccc(C=CCC(N)=O)c1 | S | 8.890 |

S=CCBr

| ion formed | atom | proton affinity (eV) |
| --- | --- | --- |
| [SH+]=CCBr | S | 8.156 |

Fc1cccc(Br)n1

| ion formed | atom | proton affinity (eV) |
| --- | --- | --- |
| Fc1cccc(Br)[nH+]1 | N | 8.952 |

C=C(C)[SiH2]OCBr

| ion formed | atom | proton affinity (eV) |
| --- | --- | --- |
| C=C(C)[SiH2][OH+]CBr | O | 8.076 |